# Conformers (calculated, gas phase, atoms numbered as in the SMILES, hydrogens last, ±0.4 kJ/mol)

## C[C@H](N[C@H]1CC[C@H](F)N1)c1ccc2cc3cnncc3nc2c1

conformer	shape	energy above the lowest (kJ/mol)
1	C1-C2-N3-C4 171°; C2-N3-C4-C5 -175°; C1-C2-C10-C11 71°	0.0
2	C1-C2-N3-C4 160°; C2-N3-C4-C5 -48°; C1-C2-C10-C11 76°	8.0
3	C1-C2-N3-C4 66°; C2-N3-C4-C5 62°; C1-C2-C10-C11 -81°	12.8
4	C1-C2-N3-C4 60°; C2-N3-C4-C5 159°; C1-C2-C10-C11 -172°	13.7
5	C1-C2-N3-C4 -64°; C2-N3-C4-C5 80°; C1-C2-C10-C11 -177°	15.8

## C[C@H](N[C@H]1CC[C@@H](F)N1)c1ccc2cc3cnncc3nc2c1

conformer	shape	energy above the lowest (kJ/mol)
1	C1-C2-N3-C4 171°; C2-N3-C4-C5 -179°; C1-C2-C10-C11 71°	0.0
2	C1-C2-N3-C4 166°; C2-N3-C4-C5 -177°; C1-C2-C10-C11 -84°	4.0
3	C1-C2-N3-C4 69°; C2-N3-C4-C5 68°; C1-C2-C10-C11 -83°	6.3
4	C1-C2-N3-C4 167°; C2-N3-C4-C5 100°; C1-C2-C10-C11 70°	13.2

## C[C@H](N[C@@H]1CC[C@H](F)N1)c1ccc2cc3cnncc3nc2c1

conformer	shape	energy above the lowest (kJ/mol)
1	C1-C2-N3-C4 170°; C2-N3-C4-C5 -69°; C1-C2-C10-C11 70°	0.0
2	C1-C2-N3-C4 170°; C2-N3-C4-C5 -62°; C1-C2-C10-C11 71°	8.7
3	C1-C2-N3-C4 169°; C2-N3-C4-C5 -62°; C1-C2-C10-C11 72°	8.7
4	C1-C2-N3-C4 166°; C2-N3-C4-C5 -61°; C1-C2-C10-C11 -86°	12.3
5	C1-C2-N3-C4 64°; C2-N3-C4-C5 -85°; C1-C2-C10-C11 66°	17.3

## C/C(=C/Cc1ccccc1)C(=O)O

conformer	shape	energy above the lowest (kJ/mol)
1	C2-C3-C4-C5 -109°; C3-C4-C5-C6 -94°; C1-C2-C11-O12 -159°; C2-C11-O13-H25 -179°	0.0
2	C2-C3-C4-C5 -134°; C3-C4-C5-C6 -101°; C1-C2-C11-O12 165°; C2-C11-O13-H25 180°	2.6
3	C2-C3-C4-C5 158°; C3-C4-C5-C6 -82°; C1-C2-C11-O12 -169°; C2-C11-O13-H25 -180°	3.0